Calculated reaction thermochemistry (gas phase, 298.15 K, machine-learned potential, ±0.03 eV)

| reaction | type | ΔH (eV) |
| --- | --- | --- |
| COc1nc2ccc(F)cc2[nH]1 + nitric acid (O[N+](=O)[O-]) → COc1nc2ccc(F)c([N+](=O)[O-])c2[nH]1 + water (O) | nitration of the aromatic ring with nitric acid | -1.148 |
| COc1nc2ccc(F)cc2[nH]1 + chlorine (ClCl) → COc1nc2c(Cl)cc(F)cc2[nH]1 + hydrogen chloride (Cl) | chlorination of the aromatic ring | -1.209 |
| COc1nc2ccc(F)cc2[nH]1 + chlorine (ClCl) → Fc1ccc2nc(OCCl)[nH]c2c1 + hydrogen chloride (Cl) | chlorination of a saturated carbon | -1.222 |
| COc1nc2ccc(F)cc2[nH]1 + chlorine (ClCl) → COc1nc2ccc(F)c(Cl)c2[nH]1 + hydrogen chloride (Cl) | chlorination of the aromatic ring | -1.179 |
| COc1nc2ccc(F)cc2[nH]1 + nitric acid (O[N+](=O)[O-]) → COc1nc2cc([N+](=O)[O-])c(F)cc2[nH]1 + water (O) | nitration of the aromatic ring with nitric acid | -1.046 |